Enthalpies of isomers (computed, isolated molecules, 298.15 K)

**C8H9ClFN3O3 (±0.3 kcal/mol)**

| isomer | enthalpy above the lowest of these (kcal/mol) |
| --- | --- |
| O=[N+]([O-])[C@@H]1OC[C@](F)(Cl)[C@@H]1Cc1cn[nH]c1 | 1.0 |
| O=[N+]([O-])[C@@H]1OC[C@@](F)(Cl)[C@H]1Cc1cn[nH]c1 | 1.0 |
| O=[N+]([O-])[C@@H]1OC[C@](F)(Cl)[C@H]1Cc1cn[nH]c1 | 0.1 |
| O=[N+]([O-])[C@@H]1OC[C@@](F)(Cl)[C@@H]1Cc1cn[nH]c1 | 0.0 |

**C8H5F3N2S (±0.6 kcal/mol)**

| isomer | enthalpy above the lowest of these (kcal/mol) |
| --- | --- |
| FC(F)(F)c1cc(-c2cccs2)[nH]n1 | 24.9 |
| Cc1cc(C(F)(F)F)c2ncsc2n1 | 5.2 |
| FC(F)(F)c1nc2ccc(S)cc2[nH]1 | 5.2 |
| FC(F)(F)c1ccc2nc(S)[nH]c2c1 | 0.0 |

**C13H16O2 (±0.2 kcal/mol)**

| isomer | enthalpy above the lowest of these (kcal/mol) |
| --- | --- |
| O=C(O)[C@@H]1CC[C@@H](Cc2ccccc2)C1 | 0.1 |
| O=C(O)[C@@H]1CC[C@H](Cc2ccccc2)C1 | 0.0 |